## Bonds broken and formed (computed, gas phase, 298.15 K, bond dissociation enthalpies in kcal/mol, ±0.5 kcal/mol)

N#CC[SiH2]CCO + F (hydrogen fluoride) -> N#CC[SiH2]F + CCO (ethanol); broken Si-C in N#CC[SiH2]CCO 91.4, F-H in F (hydrogen fluoride) 136.3; formed Si-F in N#CC[SiH2]F 155.3, C-H in CCO (ethanol) 101.9; ΔH 227.7 - 257.2 = -29.5 kcal/mol

CC(Cl)C(F)(F)F + OO (hydrogen peroxide) -> O (water) + CC(O)(Cl)C(F)(F)F; broken H-C in CC(Cl)C(F)(F)F 97.7, O-O in OO (hydrogen peroxide) 50.1; formed H-O in O (water) 118.6, C-O in CC(O)(Cl)C(F)(F)F 96.3; ΔH 147.8 - 214.9 = -67.1 kcal/mol

CC(=S)Br + CCl (chloromethane) -> CBr (bromomethane) + CC(=S)Cl; broken Br-C in CC(=S)Br 64.7, C-Cl in CCl (chloromethane) 83.6; formed Br-C in CBr (bromomethane) 70.2, C-Cl in CC(=S)Cl 79.4; ΔH 148.3 - 149.6 = -1.3 kcal/mol